Vibrations, computed (gas phase, harmonic)

OC[C@H]1O[C@H]1S, C3H6O2S

Harmonic vibrations (cm^-1): 119, 190, 255, 335, 359, 432, 509, 640, 691, 767, 900, 936, 951, 1043, 1084, 1140, 1162, 1233, 1291, 1357, 1370, 1449, 1472, 1519, 2688, 3025, 3089, 3127, 3149, 3767
Zero-point energy: 57.3 kcal/mol
Entropy at 298.15 K (vibrations below 60 cm^-1 counted as 60): 333.5 J/(mol K)
Rotational constants (GHz): 4.373, 2.407, 1.867

CC(C)[C@]12CC[C@H](C(C)(C)C)[C@@H]1CS[C@H](/C=C/O)OC2, C17H30O2S

Harmonic vibrations (cm^-1): 40, 59, 75, 89, 113, 129, 145, 157, 175, 194, 200, 227, 238, 240, 252, 265, 272, 278, 301, 303, 319, 329, 344, 360, 363, 372, 396, 417, 422, 443, 450, 468, 479, 499, 524, 553, 596, 655, 704, 719, 746, 751, 772, 811, 821, 870, 888, 920, 934, 944, 946, 947, 957, 960, 976, 979, 988, 1011, 1017, 1030, 1048, 1055, 1078, 1083, 1105, 1114, 1127, 1135, 1154, 1165, 1180, 1200, 1203, 1225, 1233, 1245, 1255, 1259, 1266, 1278, 1292, 1311, 1330, 1335, 1341, 1352, 1365, 1375, 1377, 1386, 1397, 1397, 1399, 1400, 1404, 1405, 1408, 1422, 1432, 1484, 1489, 1492, 1493, 1494, 1502, 1502, 1510, 1511, 1516, 1519, 1524, 1526, 1534, 1725, 2979, 2990, 3014, 3018, 3024, 3029, 3030, 3033, 3038, 3049, 3068, 3070, 3089, 3094, 3094, 3096, 3098, 3102, 3102, 3104, 3113, 3119, 3123, 3126, 3131, 3142, 3157, 3168, 3242, 3824
Zero-point energy: 281.7 kcal/mol
Entropy at 298.15 K (vibrations below 60 cm^-1 counted as 60): 616.1 J/(mol K)
Rotational constants (GHz): 0.535, 0.194, 0.168